Bonds broken and formed, computed (gas phase, 298.15 K, bond dissociation enthalpies in kcal/mol, from a machine-learned potential, ±0.5 kcal/mol)

CS(=O)(=O)C1CSCS1 + ClCl → O=S(=O)(CCl)C1CSCS1 + Cl: ΔH -22.8 kcal/mol
  broken: C-H in CS(=O)(=O)C1CSCS1 103.6, Cl-Cl in ClCl 57.8
  formed: C-Cl in O=S(=O)(CCl)C1CSCS1 81.2, H-Cl in Cl 103.0